**Reaction enthalpies from bond strengths, computed (isolated molecules, 298.15 K, bond dissociation enthalpies in kJ/mol, from a machine-learned potential, ±2 kJ/mol)**

O=NCCc1ccc(Cl)cc1 + hydrogen, [H][H] -> O=NCCc1ccccc1 + hydrogen chloride, Cl
Broken: C-Cl in O=NCCc1ccc(Cl)cc1 406.0, H-H in hydrogen, [H][H] 435.4
Formed: C-H in O=NCCc1ccccc1 472.9, Cl-H in hydrogen chloride, Cl 431.1
ΔH = 841.4 - 904.0 = -62.6 kJ/mol